## Enthalpies of isomers of C7H11NO5S (computed, isolated molecules, 298.15 K, from a machine-learned potential, ±1 kJ/mol)

{"isomer": "C=C[C@H](OC/C=C\\[N+](=O)[O-])S(C)(=O)=O", "relative_enthalpy_kj_per_mol": 8.4}
{"isomer": "C=C[C@H](OC/C=C/[N+](=O)[O-])S(C)(=O)=O", "relative_enthalpy_kj_per_mol": 0.0}